## Acidities, computed (isolated molecules, 298.15 K, ±0.5 kcal/mol)

### N#CCC1C=CCCC1

ion formed: atom | deprotonation enthalpy (kcal/mol)
N#C[CH-]C1C=CCCC1: C | 372.1

### NC(=O)C1C=CCCC1

[NH-]C(=O)C1C=CCCC1: N | 359.3
NC(=O)[C-]1C=CCCC1: C | 361.2

### NC(=O)C1CC=CCC1

[NH-]C(=O)C1CC=CCC1: N | 358.5
NC(=O)[C-]1CC=CCC1: C | 374.5